Computed positions (Å), displacements from the relaxed shape (Å), forces (eV/Å, ±0.009) and work on the way back, half of force times distance (eV), distorted molecules. Atoms in the order of the SMILES, hydrogens last

**C[S@@](=O)[C@](C)(N)O**

16
positions, displacements, forces, work
C -1.844 -0.010 -1.147 -0.009 0.028 0.036 0.636 -1.035 -1.015 0.036
S -1.278 -0.112 0.551 0.000 0.000 0.031 0.010 0.698 -0.257 0.004
O -1.402 -1.543 0.925 -0.015 0.009 0.008 0.046 -0.555 0.171 0.002
C 0.580 0.066 0.204 0.025 0.015 0.004 -1.250 -1.760 0.452 0.028
C 1.190 0.257 1.571 -0.008 -0.011 0.016 1.311 0.531 -1.046 0.017
N 0.785 1.127 -0.655 -0.003 -0.033 0.013 0.892 1.712 -0.097 0.030
O 0.905 -1.161 -0.409 -0.033 0.004 -0.034 -0.202 -0.675 0.808 0.012
H -1.724 0.992 -1.550 0.003 0.015 0.008 -0.009 0.076 0.149 -0.001
H -2.899 -0.294 -1.148 -0.016 0.028 0.016 0.222 0.018 0.040 0.001
H -1.238 -0.752 -1.770 0.024 0.003 -0.001 -0.847 0.893 0.868 0.009
H 2.294 0.238 1.401 0.013 -0.013 -0.032 -0.692 0.094 0.417 0.012
H 0.924 -0.549 2.219 0.009 -0.014 -0.012 -0.218 -0.442 0.439 0.001
H 0.877 1.220 1.974 -0.014 -0.002 -0.006 0.096 -0.111 0.110 0.001
H 0.750 0.867 -1.611 0.048 0.000 0.021 -0.446 -0.515 -0.853 0.020
H 1.710 1.526 -0.552 -0.011 0.001 -0.018 -0.033 0.086 0.348 0.003
H 0.392 -1.876 0.071 0.010 -0.033 0.021 0.484 0.985 -0.532 0.019

Sum of the work: 0.193 eV. Energy above the relaxed shape: 0.191 eV

**CC(=O)ON[C@@H](OC(C)=O)C(=O)O**

22
positions, displacements, forces, work
C -0.408 -3.601 -0.219 0.000 0.000 0.000 0.170 -0.305 -0.113 0.000
C -0.663 -2.263 -0.839 0.000 0.000 0.000 1.794 -2.354 -2.686 0.000
O -0.384 -1.924 -1.959 0.000 0.000 0.000 0.437 -0.097 -1.075 0.000
O -1.239 -1.516 -0.025 0.050 -0.065 -0.072 -2.652 3.949 4.162 0.344
N -1.573 -0.147 -0.484 0.000 0.000 0.000 0.173 -0.916 -0.354 0.000
C -0.817 0.785 0.295 0.000 0.000 0.000 0.175 -0.388 0.213 0.000
O 0.577 0.597 0.060 0.000 0.000 0.000 -0.097 -0.006 -0.036 0.000
C 1.378 1.422 0.771 0.000 0.000 0.000 0.060 0.067 0.062 0.000
C 2.818 1.193 0.443 0.000 0.000 0.000 -0.008 0.003 0.011 0.000
O 0.941 2.226 1.553 0.000 0.000 0.000 -0.011 -0.024 -0.040 0.000
C -1.251 2.175 -0.165 0.000 0.000 0.000 -0.079 0.046 -0.085 0.000
O -0.770 2.749 -1.101 0.000 0.000 0.000 0.001 -0.045 0.055 0.000
O -2.257 2.633 0.585 0.000 0.000 0.000 0.016 -0.029 0.000 0.000
H -1.340 -4.019 0.154 0.000 0.000 0.000 -0.001 -0.013 -0.005 0.000
H 0.271 -3.487 0.623 0.000 0.000 0.000 0.006 -0.007 0.001 0.000
H 0.029 -4.256 -0.963 0.000 0.000 0.000 -0.002 -0.027 0.020 0.000
H -1.200 -0.174 -1.436 0.000 0.000 0.000 -0.005 0.128 -0.131 0.000
H -1.043 0.654 1.350 0.000 0.000 0.000 0.019 0.024 0.011 0.000
H 2.979 1.388 -0.615 0.000 0.000 0.000 -0.005 0.001 -0.011 0.000
H 3.433 1.851 1.044 0.000 0.000 0.000 -0.003 -0.001 0.004 0.000
H 3.077 0.154 0.632 0.000 0.000 0.000 0.006 -0.012 -0.004 0.000
H -2.507 3.493 0.224 0.000 0.000 0.000 0.005 0.008 -0.001 0.000

Sum of the work: 0.344 eV. Energy above the relaxed shape: 0.312 eV

**C#CCC[C@@H](O)[C@H](O)C(C)(C)C**

30
positions, displacements, forces, work
C -1.821 -1.551 3.052 0.000 0.000 0.000 0.008 -0.002 0.032 0.000
C -2.138 -1.521 1.890 0.000 0.000 0.000 -0.035 0.082 -0.095 0.000
C -2.488 -1.489 0.470 0.000 0.000 0.000 -0.686 2.127 -0.550 0.000
C -1.342 -1.940 -0.438 0.000 0.000 0.000 -0.017 0.129 -0.019 0.000
C -0.044 -1.164 -0.249 0.000 0.000 0.000 -0.003 -0.004 -0.010 0.000
O 0.977 -1.733 -1.075 0.000 0.000 0.000 -0.004 0.024 0.004 0.000
C -0.175 0.299 -0.671 0.000 0.000 0.000 -0.036 0.006 0.004 0.000
O -0.413 0.357 -2.069 0.000 0.000 0.000 -0.006 0.010 0.011 0.000
C 0.962 1.249 -0.237 0.000 0.000 0.000 0.003 0.007 0.021 0.000
C 2.281 0.958 -0.949 0.000 0.000 0.000 0.025 0.046 -0.007 0.000
C 1.164 1.159 1.276 0.000 0.000 0.000 -0.007 -0.005 -0.005 0.000
C 0.514 2.669 -0.587 0.000 0.000 0.000 -0.022 0.002 -0.025 0.000
H -1.555 -1.575 4.080 0.000 0.000 0.000 0.000 -0.003 -0.004 0.000
H -2.840 -0.380 0.178 -0.032 0.101 -0.026 0.745 -2.423 0.642 0.143
H -3.350 -2.138 0.305 0.000 0.000 0.000 -0.008 0.110 -0.021 0.000
H -1.136 -2.995 -0.234 0.000 0.000 0.000 -0.015 -0.004 0.016 0.000
H -1.654 -1.852 -1.478 0.000 0.000 0.000 -0.003 -0.011 0.009 0.000
H 0.253 -1.218 0.800 0.000 0.000 0.000 0.000 0.001 -0.002 0.000
H 0.921 -2.687 -1.006 0.000 0.000 0.000 0.004 -0.030 0.004 0.000
H -1.082 0.689 -0.200 0.000 0.000 0.000 0.037 -0.009 -0.010 0.000
H 0.216 -0.253 -2.468 0.000 0.000 0.000 0.010 -0.010 -0.010 0.000
H 2.668 -0.026 -0.699 0.000 0.000 0.000 0.004 -0.021 0.003 0.000
H 3.021 1.707 -0.657 0.000 0.000 0.000 -0.012 -0.016 0.000 0.000
H 2.164 1.018 -2.031 0.000 0.000 0.000 -0.005 -0.002 0.000 0.000
H 0.215 1.248 1.810 0.000 0.000 0.000 0.010 -0.002 -0.008 0.000
H 1.632 0.219 1.568 0.000 0.000 0.000 -0.001 0.004 0.004 0.000
H 1.813 1.969 1.609 0.000 0.000 0.000 -0.004 -0.003 0.001 0.000
H 1.290 3.387 -0.318 0.000 0.000 0.000 0.006 -0.001 0.004 0.000
H 0.314 2.758 -1.654 0.000 0.000 0.000 0.001 -0.001 0.016 0.000
H -0.396 2.935 -0.045 0.000 0.000 0.000 0.016 -0.003 -0.004 0.000

Sum of the work: 0.143 eV. Energy above the relaxed shape: 0.159 eV

**CC(=O)CCOC(=N)C[SiH3]**

23
positions, displacements, forces, work
C 0.538 -2.690 0.247 0.000 0.000 0.000 0.002 0.006 -0.027 0.000
C -0.701 -1.833 0.290 0.000 0.000 0.000 0.012 0.002 -0.001 0.000
O -1.507 -1.839 -0.615 0.000 0.000 0.000 -0.011 0.001 -0.016 0.000
C -0.896 -0.945 1.500 0.000 0.000 0.000 -0.010 -0.009 0.062 0.000
C 0.331 -0.102 1.802 0.000 0.000 0.000 0.216 -0.137 -0.131 0.000
O 0.796 0.556 0.616 0.000 0.000 0.000 -1.079 0.849 0.429 0.000
C 0.041 1.699 0.290 -0.075 0.037 0.057 8.000 -3.945 -6.187 0.549
N -0.824 2.129 0.947 0.000 0.000 0.000 -5.950 3.173 4.346 0.000
C 0.615 2.141 -1.091 0.000 0.000 0.000 -0.851 0.006 0.902 0.000
Si 0.055 1.024 -2.509 0.000 0.000 0.000 0.022 0.045 0.178 0.000
H 1.398 -2.052 0.034 0.000 0.000 0.000 -0.009 0.001 0.004 0.000
H 0.442 -3.431 -0.540 0.000 0.000 0.000 -0.004 0.007 0.015 0.000
H 0.716 -3.176 1.206 0.000 0.000 0.000 0.000 -0.006 0.013 0.000
H -1.761 -0.309 1.324 0.000 0.000 0.000 0.003 -0.032 -0.001 0.000
H -1.099 -1.579 2.367 0.000 0.000 0.000 -0.019 -0.011 -0.006 0.000
H 1.172 -0.716 2.117 0.000 0.000 0.000 -0.032 -0.014 0.069 0.000
H 0.108 0.638 2.566 0.000 0.000 0.000 0.000 -0.023 0.060 0.000
H -1.213 2.958 0.513 0.000 0.000 0.000 -0.229 0.026 0.260 0.000
H 1.705 2.155 -1.085 0.000 0.000 0.000 -0.074 -0.035 0.232 0.000
H 0.259 3.154 -1.274 0.000 0.000 0.000 0.044 0.120 -0.157 0.000
H -1.413 0.919 -2.498 0.000 0.000 0.000 -0.027 -0.011 -0.021 0.000
H 0.664 -0.309 -2.376 0.000 0.000 0.000 -0.002 -0.013 -0.019 0.000
H 0.499 1.641 -3.775 0.000 0.000 0.000 -0.001 0.000 -0.003 0.000

Sum of the work: 0.549 eV. Energy above the relaxed shape: 0.510 eV

**O=C(CCCl)Cc1ccc([N+](=O)[O-])cc1**

25
positions, displacements, forces, work
O 2.246 -1.775 0.899 0.022 0.001 -0.004 0.021 -0.341 0.268 0.000
C 1.912 -0.617 0.897 -0.006 -0.012 0.008 0.135 0.496 -1.190 0.008
C 1.498 0.146 2.111 -0.005 0.013 -0.028 -0.326 -1.584 1.581 0.032
C 1.314 -0.809 3.328 -0.022 -0.010 0.012 1.740 -0.085 -0.914 0.024
Cl 0.866 0.117 4.744 0.010 -0.005 -0.023 -0.231 0.279 0.490 0.007
C 1.877 0.175 -0.423 -0.007 -0.013 -0.017 -0.721 1.877 1.719 0.024
C 0.462 0.242 -0.927 -0.007 0.018 0.001 -0.159 -0.928 -0.153 0.008
C -0.278 1.404 -0.980 -0.033 -0.015 0.010 2.246 1.615 0.713 0.046
C -1.553 1.434 -1.446 0.003 -0.007 0.003 -2.545 1.458 -0.681 0.010
C -2.142 0.264 -1.862 -0.005 0.018 -0.023 1.156 -1.953 0.276 0.024
N -3.516 0.248 -2.323 0.007 -0.011 0.003 0.031 0.718 -0.062 0.004
O -4.077 1.328 -2.360 0.014 -0.012 0.023 -0.435 0.539 -0.031 0.007
O -4.028 -0.799 -2.651 -0.007 0.011 -0.007 -0.037 -0.791 -0.097 0.004
C -1.434 -0.977 -1.803 0.024 -0.015 -0.018 -1.963 1.656 -0.424 0.032
C -0.163 -0.946 -1.331 -0.014 0.019 -0.005 1.602 -1.616 0.315 0.027
H 2.249 0.875 2.362 -0.010 -0.017 0.006 0.220 0.442 -0.043 0.005
H 0.548 0.625 1.968 -0.029 -0.051 0.030 -0.347 0.558 -0.399 0.015
H 0.559 -1.556 3.132 -0.002 -0.020 0.000 -0.153 -0.091 -0.006 -0.001
H 2.287 -1.321 3.545 0.026 -0.006 -0.005 -1.008 0.395 -0.167 0.014
H 2.527 -0.267 -1.115 -0.014 0.043 0.001 0.858 -0.754 -0.986 0.023
H 2.221 1.224 -0.211 -0.020 0.020 0.024 -0.197 -0.896 -0.228 0.010
H 0.253 2.340 -0.687 0.026 -0.002 -0.003 -0.735 -0.717 -0.212 0.009
H -2.186 2.365 -1.529 -0.063 0.009 -0.020 1.060 -1.081 0.237 0.041
H -1.975 -1.847 -2.138 -0.023 0.020 -0.038 0.257 -0.243 0.071 0.007
H 0.400 -1.913 -1.257 0.001 -0.019 0.013 -0.470 1.049 -0.078 0.011

Sum of the work: 0.389 eV. Energy above the relaxed shape: 0.393 eV